# Conformers (calculated, gas phase, atoms numbered as in the SMILES, hydrogens last, machine-learned potential, ±0.1 kcal/mol)

## C=CCc1cc(-c2cccs2)n[nH]1

conformer: shape, energy above the lowest (kcal/mol)
1: C1-C2-C3-C4 -115°; C2-C3-C4-C5 -139°; C5-C6-C7-C8 5°, 0.00
2: C1-C2-C3-C4 114°; C2-C3-C4-C5 142°; C5-C6-C7-C8 -172°, 0.40
3: C1-C2-C3-C4 3°; C2-C3-C4-C5 -103°; C5-C6-C7-C8 2°, 0.50
4: C1-C2-C3-C4 119°; C2-C3-C4-C5 -32°; C5-C6-C7-C8 -1°, 0.89
5: C1-C2-C3-C4 -121°; C2-C3-C4-C5 77°; C5-C6-C7-C8 178°, 1.77

## C=CCc1cc(C#CC)n[nH]1

1: C1-C2-C3-C4 115°; C2-C3-C4-C5 140°, 0.00
2: C1-C2-C3-C4 -5°; C2-C3-C4-C5 104°, 0.51
3: C1-C2-C3-C4 -122°; C2-C3-C4-C5 76°, 1.40

## C=CCc1cc(CC(=O)O)[nH]n1

1: C1-C2-C3-C4 120°; C2-C3-C4-C5 -50°; C5-C6-C7-C8 154°; C6-C7-C8-O9 26°; C7-C8-O10-H21 -177°; hydrogen bond N11-H···O9 2.17 Å, 0.00
2: C1-C2-C3-C4 -4°; C2-C3-C4-C5 -73°; C5-C6-C7-C8 -152°; C6-C7-C8-O9 -28°; C7-C8-O10-H21 177°; hydrogen bond N11-H···O9 2.18 Å, 0.42
3: C1-C2-C3-C4 -6°; C2-C3-C4-C5 -76°; C5-C6-C7-C8 -179°; C6-C7-C8-O9 -2°; C7-C8-O10-H21 180°; hydrogen bond N11-H···O9 2.09 Å, 0.59
4: C1-C2-C3-C4 120°; C2-C3-C4-C5 73°; C5-C6-C7-C8 179°; C6-C7-C8-O9 1°; C7-C8-O10-H21 -180°; hydrogen bond N11-H···O9 2.09 Å, 1.04

## C=CCc1cc(CC(=O)O)n[nH]1

1: C1-C2-C3-C4 -113°; C2-C3-C4-C5 -142°; C5-C6-C7-C8 131°; C6-C7-C8-O9 -148°; C7-C8-O10-H21 -7°; hydrogen bond O10-H···N11 1.85 Å, 0.00
2: C1-C2-C3-C4 -113°; C2-C3-C4-C5 -144°; C5-C6-C7-C8 -133°; C6-C7-C8-O9 148°; C7-C8-O10-H21 8°; hydrogen bond O10-H···N11 1.85 Å, 0.04
3: C1-C2-C3-C4 -116°; C2-C3-C4-C5 -139°; C5-C6-C7-C8 -49°; C6-C7-C8-O9 12°; C7-C8-O10-H21 -178°, 0.66
4: C1-C2-C3-C4 5°; C2-C3-C4-C5 -104°; C5-C6-C7-C8 132°; C6-C7-C8-O9 -149°; C7-C8-O10-H21 -7°; hydrogen bond O10-H···N11 1.85 Å, 0.68
5: C1-C2-C3-C4 5°; C2-C3-C4-C5 -104°; C5-C6-C7-C8 -128°; C6-C7-C8-O9 147°; C7-C8-O10-H21 7°; hydrogen bond O10-H···N11 1.87 Å, 0.71

## C=CCc1cc(CCl)n[nH]1

1: C1-C2-C3-C4 -114°; C2-C3-C4-C5 -140°; C5-C6-C7-Cl8 -64°, 0.00
2: C1-C2-C3-C4 116°; C2-C3-C4-C5 139°; C5-C6-C7-Cl8 -69°, 0.01
3: C1-C2-C3-C4 5°; C2-C3-C4-C5 -103°; C5-C6-C7-Cl8 66°, 0.49
4: C1-C2-C3-C4 3°; C2-C3-C4-C5 -92°; C5-C6-C7-Cl8 71°, 0.56
5: C1-C2-C3-C4 4°; C2-C3-C4-C5 -104°; C5-C6-C7-Cl8 -62°, 0.56

19
C=CCc1cc(CCl)n[nH]1 conformer 1, 0.00 kcal/mol
C -2.458 1.180 -2.248
C -1.639 1.507 -1.250
C -0.168 1.214 -1.246
C 0.198 0.217 -0.192
C 1.266 0.127 0.672
C 1.054 -1.071 1.388
C 1.876 -1.674 2.465
Cl 3.506 -2.140 1.872
N -0.063 -1.679 1.003
N -0.561 -0.879 0.046
H -2.086 0.698 -3.143
H -3.515 1.399 -2.203
H -2.038 1.987 -0.363
H 0.401 2.125 -1.059
H 0.130 0.842 -2.228
H 2.090 0.812 0.758
H 1.398 -2.575 2.833
H 2.047 -0.981 3.283
H -1.438 -1.109 -0.387

19
C=CCc1cc(CCl)n[nH]1 conformer 2, 0.01 kcal/mol
C 1.077 0.151 3.375
C 0.173 0.517 2.468
C 0.515 1.191 1.172
C 0.154 0.347 -0.009
C -0.419 0.645 -1.224
C -0.467 -0.584 -1.915
C -0.985 -0.871 -3.274
Cl -2.774 -0.715 -3.344
N 0.034 -1.575 -1.185
N 0.406 -0.984 -0.037
H 0.787 -0.340 4.292
H 2.131 0.348 3.228
H -0.877 0.308 2.640
H 1.582 1.422 1.153
H -0.022 2.136 1.084
H -0.765 1.607 -1.559
H -0.743 -1.889 -3.557
H -0.600 -0.175 -4.012
H 0.794 -1.538 0.704

19
C=CCc1cc(CCl)n[nH]1 conformer 3, 0.49 kcal/mol
C 2.436 1.166 0.332
C 1.554 1.981 0.906
C 0.071 1.732 1.002
C -0.364 0.404 0.487
C -0.978 0.025 -0.685
C -1.084 -1.380 -0.606
C -1.672 -2.329 -1.581
Cl -0.726 -2.374 -3.107
N -0.572 -1.844 0.529
N -0.148 -0.744 1.174
H 2.136 0.232 -0.123
H 3.485 1.423 0.298
H 1.895 2.912 1.344
H -0.242 1.844 2.044
H -0.461 2.508 0.449
H -1.291 0.667 -1.489
H -2.680 -2.047 -1.866
H -1.667 -3.332 -1.170
H 0.309 -0.844 2.062

19
C=CCc1cc(CCl)n[nH]1 conformer 4, 0.56 kcal/mol
C 1.727 1.066 1.758
C 1.917 1.735 0.623
C 1.134 1.535 -0.649
C 0.031 0.539 -0.540
C -0.020 -0.813 -0.791
C -1.332 -1.200 -0.445
C -1.953 -2.544 -0.510
Cl -1.282 -3.639 0.748
N -2.047 -0.167 -0.010
N -1.198 0.871 -0.076
H 0.967 0.300 1.845
H 2.337 1.267 2.626
H 2.693 2.490 0.572
H 0.728 2.498 -0.971
H 1.813 1.220 -1.443
H 0.779 -1.435 -1.154
H -1.763 -3.033 -1.460
H -3.020 -2.471 -0.333
H -1.513 1.780 0.210

## C=CCc1cc(CN)n[nH]1

1: C1-C2-C3-C4 115°; C2-C3-C4-C5 139°; C5-C6-C7-N8 180°; C6-C7-N8-H19 57°, 0.00
2: C1-C2-C3-C4 117°; C2-C3-C4-C5 134°; C5-C6-C7-N8 -45°; C6-C7-N8-H19 -64°, 0.07
3: C1-C2-C3-C4 113°; C2-C3-C4-C5 145°; C5-C6-C7-N8 50°; C6-C7-N8-H19 180°, 0.10
4: C1-C2-C3-C4 4°; C2-C3-C4-C5 -107°; C5-C6-C7-N8 42°; C6-C7-N8-H19 -177°, 0.58
5: C1-C2-C3-C4 -5°; C2-C3-C4-C5 103°; C5-C6-C7-N8 -151°; C6-C7-N8-H19 -53°, 0.61